# Enthalpies of isomers (calculated, isolated molecules, 298.15 K)

## C5H9ClO2 (±0.4 kcal/mol)

isomer,enthalpy above the lowest of these (kcal/mol)
CC(=O)C[C@H](Cl)CO,0.0
OC[C@H]1C[C@H](Cl)CO1,9.4
OC[C@H]1COC[C@@H]1Cl,13.1
CO[C@H]1CO[C@H](Cl)C1,17.7

## C4H9BrOS2 (±0.18 kcal/mol)

isomer,enthalpy above the lowest of these (kcal/mol)
CSC[C@H](Br)[S@@](C)=O,0.0
CSC[C@H](Br)[S@](C)=O,0.2

## C14H18N2O2 (±0.3 kcal/mol)

isomer,enthalpy above the lowest of these (kcal/mol)
c1cc(C[C@H]2C[C@H]3[C@@H](O2)O[C@@H]2CCN[C@H]32)ccn1,0.0
c1cc(C[C@H]2C[C@H]3[C@@H](O2)O[C@H]2CCN[C@@H]32)ccn1,0.8
c1cc(C[C@H]2C[C@H]3[C@H](O2)O[C@H]2CCN[C@H]32)ccn1,34.5
c1cc(C[C@H]2C[C@H]3[C@H](O2)O[C@@H]2CCN[C@@H]32)ccn1,45.8